# Bonds broken and formed, computed (isolated molecules, 298.15 K, bond dissociation enthalpies in kJ/mol, machine-learned potential, ±2 kJ/mol)

CC(=O)N(C)CS(C)=O + F (hydrogen fluoride) → CC(=O)F + CNCS(C)=O; broken C-N in CC(=O)N(C)CS(C)=O 377.0, F-H in F (hydrogen fluoride) 570.3; formed C-F in CC(=O)F 509.2, N-H in CNCS(C)=O 394.0; ΔH 947.3 - 903.2 = 44.1 kJ/mol